# Enthalpies of homolysis of CC(C)(C)c1c(C(=O)Oc2nnco2)n[nH]c1C(F)(F)F (calculated, gas phase, 298.15 K, machine-learned potential, ±0.03 eV)

bond: radicals formed | enthalpy of homolysis (eV)
- C-H: CC(C)(C)c1c(C(=O)Oc2nn[c]o2)n[nH]c1C(F)(F)F + hydrogen atom ([H]) | 5.235
- C-F: CC(C)(C)c1c(C(=O)Oc2nnco2)n[nH]c1[C](F)F + fluorine atom ([F]) | 5.233
- N-H: CC(C)(C)C1=C(C(F)(F)F)[N]N=C1C(=O)Oc1nnco1 + hydrogen atom ([H]) | 4.773
- C-C: CC(C)(C)c1[c][nH]nc1C(=O)Oc1nnco1 + F[C](F)F | 4.747
- C-C: CC(C)(C)c1[c]n[nH]c1C(F)(F)F + O=[C]Oc1nnco1 | 4.658
- C-C: tert-butyl radical (C[C](C)C) + O=C(Oc1nnco1)c1[c]c(C(F)(F)F)[nH]n1 | 4.605
- C-O: CC(C)(C)c1c(C([O])=O)n[nH]c1C(F)(F)F + [c]1nnco1 | 4.602
- C-H: [CH2]C(C)(C)c1c(C(=O)Oc2nnco2)n[nH]c1C(F)(F)F + hydrogen atom ([H]) | 4.404
- C-C: methyl radical ([CH3]) + C[C](C)c1c(C(=O)Oc2nnco2)n[nH]c1C(F)(F)F | 3.328
- C-O: CC(C)(C)c1c([C]=O)n[nH]c1C(F)(F)F + [O]c1nnco1 | 2.854